# Effects of one substituent, calculated (gas phase, 298.15 K, ±0.02 eV)

## Bond dissociation enthalpy

{"substituent": "nitro", "molecule": "CS(=O)(=O)CC(=O)NC[N+](=O)[O-]", "product": "CS(=O)(=O)CC([NH])=O + [CH2][N+](=O)[O-]", "bond_dissociation_enthalpy_ev": 4.373}
{"substituent": "ethynyl", "molecule": "C#CCNC(=O)CS(C)(=O)=O", "product": "C#C[CH2] + CS(=O)(=O)CC([NH])=O", "bond_dissociation_enthalpy_ev": 3.711}
{"substituent": "hydroxymethyl", "molecule": "CS(=O)(=O)CC(=O)NCCO", "product": "CS(=O)(=O)CC([NH])=O + [CH2]CO", "bond_dissociation_enthalpy_ev": 4.454}
{"substituent": "dimethylamino", "molecule": "CN(C)CNC(=O)CS(C)(=O)=O", "product": "[CH2]N(C)C + CS(=O)(=O)CC([NH])=O", "bond_dissociation_enthalpy_ev": 4.057}
{"substituent": "ethyl", "molecule": "CCCNC(=O)CS(C)(=O)=O", "product": "[CH2]CC + CS(=O)(=O)CC([NH])=O", "bond_dissociation_enthalpy_ev": 4.333}
{"substituent": "trifluoromethyl", "molecule": "CS(=O)(=O)CC(=O)NCC(F)(F)F", "product": "CS(=O)(=O)CC([NH])=O + [CH2]C(F)(F)F", "bond_dissociation_enthalpy_ev": 4.338}
{"substituent": "mercapto", "molecule": "CS(=O)(=O)CC(=O)NCS", "product": "CS(=O)(=O)CC([NH])=O + [CH2]S", "bond_dissociation_enthalpy_ev": 4.017}
{"substituent": "amino", "molecule": "CS(=O)(=O)CC(=O)NCN", "product": "CS(=O)(=O)CC([NH])=O + [CH2]N", "bond_dissociation_enthalpy_ev": 4.130}

{"substituent": "cyano", "molecule": "N#CC(NC(=O)c1ccccc1)c1ccccc1", "product": "N#CC(NC(=O)c1c[c]ccc1)c1ccccc1 + [H]", "bond_dissociation_enthalpy_ev": 4.898}
{"substituent": "chloro", "molecule": "O=C(NC(Cl)c1ccccc1)c1ccccc1", "product": "O=C(NC(Cl)c1ccccc1)c1c[c]ccc1 + [H]", "bond_dissociation_enthalpy_ev": 4.896}
{"substituent": "formyl", "molecule": "O=CC(NC(=O)c1ccccc1)c1ccccc1", "product": "O=CC(NC(=O)c1c[c]ccc1)c1ccccc1 + [H]", "bond_dissociation_enthalpy_ev": 4.891}
{"substituent": "aminomethyl", "molecule": "NCC(NC(=O)c1ccccc1)c1ccccc1", "product": "NCC(NC(=O)c1c[c]ccc1)c1ccccc1 + [H]", "bond_dissociation_enthalpy_ev": 4.848}
{"substituent": "fluoro", "molecule": "O=C(NC(F)c1ccccc1)c1ccccc1", "product": "O=C(NC(F)c1ccccc1)c1c[c]ccc1 + [H]", "bond_dissociation_enthalpy_ev": 4.897}
{"substituent": "vinyl", "molecule": "C=CC(NC(=O)c1ccccc1)c1ccccc1", "product": "C=CC(NC(=O)c1c[c]ccc1)c1ccccc1 + [H]", "bond_dissociation_enthalpy_ev": 4.890}
{"substituent": "methoxy", "molecule": "COC(NC(=O)c1ccccc1)c1ccccc1", "product": "COC(NC(=O)c1c[c]ccc1)c1ccccc1 + [H]", "bond_dissociation_enthalpy_ev": 4.891}
{"substituent": "methyl", "molecule": "CC(NC(=O)c1ccccc1)c1ccccc1", "product": "CC(NC(=O)c1c[c]ccc1)c1ccccc1 + [H]", "bond_dissociation_enthalpy_ev": 4.886}

## Proton affinity

{"substituent": "vinyl", "molecule": "C=CCOC(=O)C(O)F", "product": "C=CCOC(=[OH+])C(O)F", "proton_affinity_ev": 8.380}
{"substituent": "tert-butyl", "molecule": "CC(C)(C)COC(=O)C(O)F", "product": "CC(C)(C)COC(=[OH+])C(O)F", "proton_affinity_ev": 8.445}
{"substituent": "acetoxy", "molecule": "CC(=O)OCOC(=O)C(O)F", "product": "CC(=O)OCOC(=[OH+])C(O)F", "proton_affinity_ev": 8.469}
{"substituent": "hydroxymethyl", "molecule": "O=C(OCCO)C(O)F", "product": "OCCOC(=[OH+])C(O)F", "proton_affinity_ev": 8.530}
{"substituent": "phenyl", "molecule": "O=C(OCc1ccccc1)C(O)F", "product": "OC(F)C(=[OH+])OCc1ccccc1", "proton_affinity_ev": 8.480}
{"substituent": "chloro", "molecule": "O=C(OCCl)C(O)F", "product": "OC(F)C(=[OH+])OCCl", "proton_affinity_ev": 7.998}
{"substituent": "H", "molecule": "COC(=O)C(O)F", "product": "COC(=[OH+])C(O)F", "proton_affinity_ev": 8.221}
{"substituent": "methoxycarbonyl", "molecule": "COC(=O)COC(=O)C(O)F", "product": "COC(=O)COC(=[OH+])C(O)F", "proton_affinity_ev": 8.338}